Computed enthalpies of isomers (gas phase, 298.15 K)

C15H16OS (±0.3 kcal/mol):

| isomer | relative enthalpy (kcal/mol) |
| --- | --- |
| Cc1ccc([C@H](c2ccccc2)[S@](C)=O)cc1 | 0.0 |
| Cc1ccc([C@H](c2ccccc2)[S@@](C)=O)cc1 | 0.0 |

C15H23FN4O2S2 (±1 kcal/mol):

| isomer | relative enthalpy (kcal/mol) |
| --- | --- |
| C=C(C(C)C)[C@]1(F)C[C@@H](NN)C[C@@]1(SC)S(=O)(=O)c1ncccn1 | 0.0 |
| CN(CF)[C@H](CCc1cnsn1)[C@]1([N+](=O)[O-])CSC[C@H]2CCC[C@H]21 | 6.1 |

C9H17NOS (±0.2 kcal/mol):

| isomer | relative enthalpy (kcal/mol) |
| --- | --- |
| OC[C@]12CCC[C@H]1CCNCS2 | 0.0 |
| OC[C@]12CCC[C@@H]1CCNCS2 | 3.5 |

C6H9F4NO2 (±0.6 kcal/mol):

| isomer | relative enthalpy (kcal/mol) |
| --- | --- |
| CN(CCF)C(=O)COC(F)(F)F | 0.0 |
| CO/C(CCF)=N/COC(F)(F)F | 12.8 |